# Conformers (calculated, isolated molecules, atoms numbered as in the SMILES, hydrogens last, machine-learned potential, ±0.4 kJ/mol)

## CC(=O)NCC(=O)c1cccc(O)c1

conformer: shape | relative energy (kJ/mol)
1: C1-C2-N4-C5 -178°; C2-N4-C5-C6 178°; N4-C5-C6-O7 0°; C5-C6-C8-C9 -1°; C11-C12-O13-H24 180° | 0.00
2: C1-C2-N4-C5 -180°; C2-N4-C5-C6 180°; N4-C5-C6-O7 0°; C5-C6-C8-C9 0°; C11-C12-O13-H24 0° | 2.72
3: C1-C2-N4-C5 -180°; C2-N4-C5-C6 179°; N4-C5-C6-O7 0°; C5-C6-C8-C9 -179°; C11-C12-O13-H24 180° | 2.77
4: C1-C2-N4-C5 -180°; C2-N4-C5-C6 180°; N4-C5-C6-O7 0°; C5-C6-C8-C9 -180°; C11-C12-O13-H24 0° | 3.16

## O=[N+]([O-])COC(=S)C[C@H]1CO1

1: O1-N2-C4-O5 -6°; N2-C4-O5-C6 -78°; C4-O5-C6-S7 -5°; O5-C6-C8-C9 -89°; C6-C8-C9-C10 88° | 0.00
2: O1-N2-C4-O5 176°; N2-C4-O5-C6 -79°; C4-O5-C6-S7 0°; O5-C6-C8-C9 96°; C6-C8-C9-C10 -144° | 2.26
3: O1-N2-C4-O5 -178°; N2-C4-O5-C6 80°; C4-O5-C6-S7 2°; O5-C6-C8-C9 -49°; C6-C8-C9-C10 -140° | 2.36
4: O1-N2-C4-O5 176°; N2-C4-O5-C6 -79°; C4-O5-C6-S7 -2°; O5-C6-C8-C9 72°; C6-C8-C9-C10 91° | 2.74
5: O1-N2-C4-O5 -176°; N2-C4-O5-C6 79°; C4-O5-C6-S7 2°; O5-C6-C8-C9 -74°; C6-C8-C9-C10 94° | 3.55

18
O=[N+]([O-])COC(=S)C[C@H]1CO1 conformer 1, 0.00 kJ/mol
O -1.32 -0.47 1.74
N -0.62 -1.39 2.11
O -0.89 -2.23 2.95
C 0.77 -1.53 1.53
O 0.98 -0.60 0.52
C 0.45 -0.86 -0.71
S -0.33 -2.23 -1.11
C 0.63 0.33 -1.59
C -0.56 1.25 -1.42
C -0.58 2.27 -0.38
O -0.33 2.62 -1.75
H 1.46 -1.30 2.34
H 0.85 -2.56 1.19
H 0.70 0.01 -2.62
H 1.53 0.87 -1.30
H -1.51 0.85 -1.78
H 0.28 2.36 0.28
H -1.52 2.61 0.02

18
O=[N+]([O-])COC(=S)C[C@H]1CO1 conformer 2, 2.26 kJ/mol
O 2.25 -1.97 -3.26
N 1.80 -1.83 -2.14
O 1.56 -2.71 -1.33
C 1.56 -0.39 -1.75
O 0.97 -0.30 -0.50
C -0.37 -0.51 -0.41
S -1.34 -0.87 -1.66
C -0.82 -0.31 1.01
C -1.35 1.09 1.18
C -1.15 1.82 2.42
O -0.38 2.12 1.25
H 2.54 0.06 -1.68
H 0.96 0.03 -2.54
H 0.03 -0.47 1.68
H -1.60 -1.03 1.23
H -2.21 1.33 0.56
H -0.59 1.35 3.22
H -1.85 2.59 2.71

18
O=[N+]([O-])COC(=S)C[C@H]1CO1 conformer 3, 2.36 kJ/mol
O 2.90 -0.28 -3.29
N 1.84 -0.34 -2.69
O 0.86 -0.98 -3.01
C 1.80 0.51 -1.44
O 0.58 0.36 -0.78
C 0.40 -0.74 -0.01
S 1.51 -1.89 0.25
C -0.99 -0.72 0.55
C -1.35 0.60 1.18
C -2.11 0.65 2.42
O -0.70 0.88 2.41
H 1.88 1.53 -1.78
H 2.65 0.19 -0.84
H -1.08 -1.53 1.27
H -1.67 -0.92 -0.28
H -1.40 1.45 0.50
H -2.71 1.52 2.64
H -2.41 -0.28 2.89

18
O=[N+]([O-])COC(=S)C[C@H]1CO1 conformer 4, 2.74 kJ/mol
O 1.56 4.07 -0.00
N 1.58 2.87 -0.25
O 2.12 2.33 -1.20
C 0.85 2.02 0.76
O 0.84 0.69 0.38
C -0.06 0.30 -0.56
S -1.16 1.28 -1.25
C 0.09 -1.16 -0.81
C -0.44 -1.95 0.36
C -1.84 -2.38 0.39
O -0.79 -3.30 0.08
H -0.14 2.45 0.85
H 1.43 2.10 1.68
H -0.46 -1.44 -1.70
H 1.15 -1.39 -0.95
H 0.08 -1.81 1.31
H -2.33 -2.55 1.34
H -2.48 -2.12 -0.44

## C#Cc1ccc([C@H](C)[C@]23CCCCC[C@H]2NCC[C@H]3C=C)cc1

1: C5-C6-C7-C8 -134°; C6-C7-C9-C10 80°; C18-C19-C20-C21 -123° | 0.00
2: C5-C6-C7-C8 -117°; C6-C7-C9-C10 -175°; C18-C19-C20-C21 -98°; C7 on C9 equatorial; C10 on C9 axial; C14 on C15 equatorial; C20 on C19 equatorial | 0.16
3: C5-C6-C7-C8 -142°; C6-C7-C9-C10 -60°; C18-C19-C20-C21 4° | 4.37
4: C5-C6-C7-C8 -138°; C6-C7-C9-C10 70°; C18-C19-C20-C21 -128°; C7 on C9 axial; C10 on C9 equatorial; C14 on C15 axial; C20 on C19 axial | 4.37
5: C5-C6-C7-C8 56°; C6-C7-C9-C10 -173°; C18-C19-C20-C21 8°; C7 on C9 equatorial; C10 on C9 axial; C14 on C15 equatorial; C20 on C19 equatorial | 6.01